Computed conformers (gas phase, atoms numbered as in the SMILES, hydrogens last, from a machine-learned potential, ±0.1 kcal/mol):

C=Cc1cc(SC)ccc1N(/C=N\O)C(=O)c1nccc(CC)n1

conformer	shape	energy above the lowest (kcal/mol)
1	C1-C2-C3-C4 -33°; C4-C5-S6-C7 -1°; C9-C10-N11-C12 -116°; C10-N11-C12-N13 14°; C12-N13-O14-H35 178°	0.00
2	C1-C2-C3-C4 -31°; C4-C5-S6-C7 0°; C9-C10-N11-C12 -115°; C10-N11-C12-N13 14°; C12-N13-O14-H35 178°	0.05
3	C1-C2-C3-C4 -22°; C4-C5-S6-C7 -77°; C9-C10-N11-C12 -62°; C10-N11-C12-N13 -34°; C12-N13-O14-H35 -178°	1.22
4	C1-C2-C3-C4 143°; C4-C5-S6-C7 -114°; C9-C10-N11-C12 -59°; C10-N11-C12-N13 -30°; C12-N13-O14-H35 -178°	1.30
5	C1-C2-C3-C4 -145°; C4-C5-S6-C7 112°; C9-C10-N11-C12 61°; C10-N11-C12-N13 29°; C12-N13-O14-H35 178°	1.96

CN(C)COC(=N)CCc1ccccc1

conformer	shape	energy above the lowest (kcal/mol)
1	C1-N2-C4-O5 -65°; N2-C4-O5-C6 -177°; C4-O5-C6-N7 -2°; O5-C6-C8-C9 -58°; C6-C8-C9-C10 -60°	0.00
2	C1-N2-C4-O5 -65°; N2-C4-O5-C6 174°; C4-O5-C6-N7 4°; O5-C6-C8-C9 101°; C6-C8-C9-C10 -58°	0.12
3	C1-N2-C4-O5 64°; N2-C4-O5-C6 179°; C4-O5-C6-N7 -1°; O5-C6-C8-C9 -66°; C6-C8-C9-C10 179°	0.92
4	C1-N2-C4-O5 -73°; N2-C4-O5-C6 100°; C4-O5-C6-N7 -1°; O5-C6-C8-C9 111°; C6-C8-C9-C10 -61°	1.06

C=Cc1c(S(C)(=O)=O)ncc2cncc(/C=N/O)c12

conformer	shape	energy above the lowest (kcal/mol)
1	C1-C2-C3-C4 -64°; C3-C4-S5-C6 -165°; C14-C15-C16-N17 -43°; C16-N17-O18-H30 178°	0.00
2	C1-C2-C3-C4 -91°; C3-C4-S5-C6 -163°; C14-C15-C16-N17 40°; C16-N17-O18-H30 -178°	0.49
3	C1-C2-C3-C4 -82°; C3-C4-S5-C6 -161°; C14-C15-C16-N17 -123°; C16-N17-O18-H30 -179°	2.43
4	C1-C2-C3-C4 111°; C3-C4-S5-C6 -89°; C14-C15-C16-N17 -39°; C16-N17-O18-H30 179°	2.66

C=Cc1c(S(C)(=O)=O)ncc2cncc(/C=N\O)c12

conformer	shape	energy above the lowest (kcal/mol)
1	C1-C2-C3-C4 -75°; C3-C4-S5-C6 -163°; C14-C15-C16-N17 -106°; C16-N17-O18-H30 179°	0.00
2	C1-C2-C3-C4 -66°; C3-C4-S5-C6 -165°; C14-C15-C16-N17 -63°; C16-N17-O18-H30 -178°	0.01
3	C1-C2-C3-C4 -100°; C3-C4-S5-C6 -164°; C14-C15-C16-N17 52°; C16-N17-O18-H30 178°	0.78